# Enthalpies of isomers, computed (gas phase, 298.15 K)

## C6H9F4NO (±2 kJ/mol)

{"isomer": "CN(/C=C/CF)COC(F)(F)F", "relative_enthalpy_kj_per_mol": 104}
{"isomer": "F[C@H]1CCCN[C@H]1OC(F)(F)F", "relative_enthalpy_kj_per_mol": 0}
{"isomer": "CC(F)(F)[C@H]1OCN[C@@H]1C(F)F", "relative_enthalpy_kj_per_mol": 57}

## C16H15N2OPS (±4 kJ/mol)

{"isomer": "CP(C)N(C(=O)c1cccc2ccccc12)c1cnsc1", "relative_enthalpy_kj_per_mol": 0}
{"isomer": "CCOC#Cc1cc(P(C)C)cc2ccc3snnc3c12", "relative_enthalpy_kj_per_mol": 296}

## C10H11NOS (±1 kJ/mol)

{"isomer": "O=C1N[C@H](S)[C@H]1Cc1ccccc1", "relative_enthalpy_kj_per_mol": 0}
{"isomer": "O=C1N[C@H](S)[C@@H]1Cc1ccccc1", "relative_enthalpy_kj_per_mol": 9}

## C7H8O (±0.8 kJ/mol)

{"isomer": "C#CC/C=C\\C(C)=O", "relative_enthalpy_kj_per_mol": 9}
{"isomer": "C#CC/C=C/C(C)=O", "relative_enthalpy_kj_per_mol": 0}

## C10H19P (±2 kJ/mol)

{"isomer": "CP(C)/C=C/C=C/C(C)(C)C", "relative_enthalpy_kj_per_mol": 88}
{"isomer": "C=CC[P@](C)C1CCCCC1", "relative_enthalpy_kj_per_mol": 58}
{"isomer": "CP(C)[C@]12CCCC[C@H]1CC2", "relative_enthalpy_kj_per_mol": 69}
{"isomer": "CP(C)[C@H]1CC[C@H]2CCC[C@H]21", "relative_enthalpy_kj_per_mol": 0}
{"isomer": "C=C(/C=C/C(C)(C)C)P(C)C", "relative_enthalpy_kj_per_mol": 95}
{"isomer": "C=C(/C=C/P(C)C)C(C)(C)C", "relative_enthalpy_kj_per_mol": 104}

## C6H5FN2O2 (±0.9 kJ/mol)

{"isomer": "N#C[C@H]1C(=O)NC(=O)[C@@H]1CF", "relative_enthalpy_kj_per_mol": 0}
{"isomer": "N#C[C@H]1C(=O)NC(=O)[C@H]1CF", "relative_enthalpy_kj_per_mol": 6}

## C17H13N (±1.2 kJ/mol)

{"isomer": "C(=C\\c1cccc2cccnc12)/c1ccccc1", "relative_enthalpy_kj_per_mol": 0}
{"isomer": "C(=C/c1cccc2cccnc12)/c1ccccc1", "relative_enthalpy_kj_per_mol": 12}

## C13H8F3N3O5 (±4 kJ/mol)

{"isomer": "C#Cn1nc2c([N+](=O)[O-])cc(CO)c(C(C)=O)c2c1OC(F)(F)F", "relative_enthalpy_kj_per_mol": 469}
{"isomer": "O=C(O)c1ccc(/C(=C\\N=C\\c2ncon2)OC(F)(F)F)cc1O", "relative_enthalpy_kj_per_mol": 0}